Distorted molecules: calculated positions (bohr) and forces (hartree/bohr, ±0.00018); atoms in the order of the SMILES, hydrogens last

CP(C)/C=C\C=C\C(C)(C)C

Energy above the relaxed shape: 0.2332 hartree

atom x y z Fx Fy Fz
C1 4.263 2.467 -6.779 0.1003 -0.0110 0.0691
P2 4.361 2.195 -2.871 -0.0790 0.0238 -0.0647
C3 6.170 4.919 -2.240 -0.1110 0.0974 0.0188
C4 0.843 3.957 -2.729 0.0433 -0.1555 0.0720
C5 -0.978 2.526 -1.443 0.0553 0.0422 -0.0137
C6 -0.605 0.309 0.152 -0.1390 0.0087 0.0282
C7 -2.828 -0.640 1.566 0.0558 0.0892 -0.0990
C8 -3.000 -2.981 2.913 0.1415 -0.0004 0.0258
C9 -4.597 -4.651 1.764 -0.0780 -0.1082 -0.0483
C10 -0.302 -4.319 3.246 0.0159 0.1452 -0.1254
C11 -3.472 -2.339 5.440 -0.1139 0.0893 0.0996
H12 6.521 2.009 -7.013 -0.0575 0.0104 -0.0082
H13 3.148 1.001 -7.441 -0.0202 -0.0241 -0.0168
H14 3.877 4.340 -7.388 -0.0068 0.0129 -0.0031
H15 7.949 4.675 -2.669 0.0988 -0.0097 -0.0172
H16 5.820 5.289 -0.128 0.0126 0.0015 -0.0318
H17 5.400 7.007 -3.522 0.0231 -0.0651 0.0412
H18 0.468 5.631 -3.462 -0.0127 0.0744 -0.0384
H19 -2.606 3.669 -1.424 -0.0355 -0.0045 0.0089
H20 1.121 -0.515 0.181 0.0488 -0.0282 0.0035
H21 -4.650 0.580 1.203 0.0349 -0.0290 0.0124
H22 -4.143 -5.237 -0.212 0.0062 0.0077 0.0162
H23 -4.901 -6.470 2.851 0.0077 0.0182 -0.0089
H24 -6.442 -3.893 1.610 -0.0258 0.0107 -0.0016
H25 1.066 -2.908 3.979 -0.0073 -0.0096 -0.0043
H26 -0.220 -5.783 4.209 -0.0111 -0.1334 0.1066
H27 0.464 -5.063 1.429 -0.0052 0.0152 0.0022
H28 -5.665 -1.329 5.477 0.0517 -0.0152 -0.0029
H29 -3.974 -3.583 6.905 0.0052 -0.0420 0.0081
H30 -2.384 -0.886 6.543 0.0020 -0.0109 -0.0279

CC(C)C[N+](=O)[O-]

Energy above the relaxed shape: 0.0136 hartree

atom x y z Fx Fy Fz
C1 0.137 -3.279 -0.943 0.0001 0.0003 -0.0001
C2 0.405 -0.765 0.435 -0.0017 0.0013 0.0003
C3 2.638 0.746 -0.567 -0.1000 0.0626 -0.0127
C4 -2.055 0.695 0.151 -0.0003 -0.0001 -0.0004
N5 -1.918 3.142 1.546 -0.0001 0.0001 -0.0004
O6 -1.715 3.025 3.843 0.0002 -0.0002 0.0005
O7 -1.976 5.094 0.315 0.0000 -0.0001 0.0000
H8 1.860 -4.387 -0.751 -0.0002 -0.0001 -0.0001
H9 -1.427 -4.391 -0.193 0.0002 0.0000 -0.0001
H10 -0.197 -2.974 -2.955 0.0002 -0.0002 0.0001
H11 0.678 -1.125 2.448 0.0000 0.0001 -0.0003
H12 2.871 2.527 0.440 -0.0018 0.0009 -0.0006
H13 2.388 1.168 -2.570 -0.0017 0.0013 0.0001
H14 4.168 -0.203 -0.382 0.1053 -0.0657 0.0131
H15 -3.636 -0.331 0.968 -0.0002 0.0000 0.0002
H16 -2.436 1.181 -1.807 0.0001 -0.0002 0.0003

CS(=O)(=O)[C@H]1CC[C@H]1C#N

Energy above the relaxed shape: 0.0334 hartree

atom x y z Fx Fy Fz
C1 -3.419 -2.278 2.178 -0.0527 -0.0047 -0.0694
S2 -2.796 -0.019 -0.319 -0.0029 -0.0279 0.0214
O3 -2.704 2.434 0.796 -0.0113 0.0138 -0.0018
O4 -4.445 -0.745 -2.340 0.0001 0.0123 -0.0049
C5 0.287 -0.659 -1.272 0.0287 -0.0284 0.0109
C6 1.444 1.167 -3.162 -0.0768 0.0325 -0.0102
C7 2.787 2.418 -0.949 0.0518 0.0423 -0.0666
C8 2.614 0.138 0.518 -0.0206 -0.0701 0.0169
C9 2.113 0.141 3.185 0.0011 0.0113 0.0301
N10 1.681 0.232 5.340 0.0030 -0.0036 -0.0149
H11 -3.315 -4.221 1.419 -0.0001 0.0122 0.0042
H12 -2.253 -1.923 3.611 0.0477 0.0106 0.0597
H13 -5.382 -1.796 2.701 0.0087 -0.0050 -0.0021
H14 0.364 -2.625 -1.759 -0.0036 -0.0115 -0.0044
H15 -0.142 2.231 -4.195 0.0274 -0.0061 0.0150
H16 2.416 0.207 -4.595 0.0257 -0.0111 -0.0132
H17 4.646 3.090 -1.590 0.0000 -0.0009 0.0155
H18 1.763 3.963 -0.261 -0.0174 0.0186 0.0130
H19 4.105 -1.311 0.143 -0.0090 0.0157 0.0008